## Electron affinities of radicals, calculated (gas phase, 298.15 K, machine-learned potential, ±0.017 eV)

radical,anion,electron affinity (eV)
CC(=O)[CH]O,CC(=O)[CH-]O,1.368
CN(C)C1=C[N]C=N1,CN(C)c1c[n-]cn1,1.891
[CH2]C(=O)CO,[CH2-]C(=O)CO,2.206
CC(=O)C[O],CC(=O)C[O-],2.280
[O]Cc1coc(CO)n1,[O-]Cc1coc(CO)n1,2.325
[O]Cc1nc(CO)co1,[O-]Cc1nc(CO)co1,2.415
[C]#CN1CC1,[C-]#CN1CC1,2.505